**Computed conformers (isolated molecules, atoms numbered as in the SMILES, hydrogens last, machine-learned potential, ±0.4 kJ/mol)**

COC(=O)[C@H]1C[N@@]1C:

conformer	shape	ΔE (kJ/mol)
1	C1-O2-C3-O4 1°; O2-C3-C5-C6 160°	0.0
2	C1-O2-C3-O4 2°; O2-C3-C5-C6 -11°	8.2
3	C1-O2-C3-O4 -173°; O2-C3-C5-C6 -169°	32.4

c1cc(CN2CC[C@H]3SCOC[C@H]3C2)cnn1:

conformer	shape	ΔE (kJ/mol)
1	C2-C3-C4-N5 50°; C3-C4-N5-C6 -167°	0.0
2	C2-C3-C4-N5 -47°; C3-C4-N5-C6 170°	0.5
3	C2-C3-C4-N5 -125°; C3-C4-N5-C6 -169°	0.9
4	C2-C3-C4-N5 -48°; C3-C4-N5-C6 -69°	1.0
5	C2-C3-C4-N5 46°; C3-C4-N5-C6 71°	1.1

c1cc(CN2CC[C@H]3SCOC[C@@H]3C2)cnn1:

conformer	shape	ΔE (kJ/mol)
1	C2-C3-C4-N5 -129°; C3-C4-N5-C6 -169°	0.0
2	C2-C3-C4-N5 41°; C3-C4-N5-C6 71°	2.8
3	C2-C3-C4-N5 -49°; C3-C4-N5-C6 170°	3.3
4	C2-C3-C4-N5 -38°; C3-C4-N5-C6 170°	3.3
5	C2-C3-C4-N5 -135°; C3-C4-N5-C6 69°	3.4

CC(C)c1cc2c(OCCC(C)(C)C3CCC3)cnnc2cn1:

conformer	shape	ΔE (kJ/mol)
1	C1-C2-C4-C5 13°; C6-C7-O8-C9 -171°; C7-O8-C9-C10 176°; O8-C9-C10-C11 -81°; C9-C10-C11-C12 171°	0.0
2	C1-C2-C4-C5 14°; C6-C7-O8-C9 178°; C7-O8-C9-C10 -180°; O8-C9-C10-C11 179°; C9-C10-C11-C12 63°	1.8
3	C1-C2-C4-C5 -118°; C6-C7-O8-C9 179°; C7-O8-C9-C10 -79°; O8-C9-C10-C11 175°; C9-C10-C11-C12 55°	3.0
4	C1-C2-C4-C5 -116°; C6-C7-O8-C9 -174°; C7-O8-C9-C10 75°; O8-C9-C10-C11 60°; C9-C10-C11-C12 -79°	4.7
5	C1-C2-C4-C5 -117°; C6-C7-O8-C9 175°; C7-O8-C9-C10 -78°; O8-C9-C10-C11 -176°; C9-C10-C11-C12 67°	4.9

CN(C)c1cc(SCP(C)C)c[nH]1:

conformer	shape	ΔE (kJ/mol)
1	C1-N2-C4-C5 -9°; C5-C6-S7-C8 -73°; C6-S7-C8-P9 81°; S7-C8-P9-C10 72°	0.0
2	C1-N2-C4-C5 -116°; C5-C6-S7-C8 61°; C6-S7-C8-P9 92°; S7-C8-P9-C10 54°	0.4
3	C1-N2-C4-C5 -118°; C5-C6-S7-C8 -72°; C6-S7-C8-P9 -101°; S7-C8-P9-C10 47°	0.6
4	C1-N2-C4-C5 -116°; C5-C6-S7-C8 55°; C6-S7-C8-P9 88°; S7-C8-P9-C10 -47°	0.7
5	C1-N2-C4-C5 -113°; C5-C6-S7-C8 77°; C6-S7-C8-P9 177°; S7-C8-P9-C10 -53°	0.9

CC(C)(C)/C=C/[C@H](C=O)[N+](=O)[O-]:

conformer	shape	ΔE (kJ/mol)
1	C1-C2-C5-C6 2°; C5-C6-C7-C8 -115°; C6-C7-C8-O9 102°; C6-C7-N10-O11 -119°	0.0
2	C1-C2-C5-C6 -121°; C5-C6-C7-C8 -127°; C6-C7-C8-O9 32°; C6-C7-N10-O11 -109°	1.9
3	C1-C2-C5-C6 2°; C5-C6-C7-C8 114°; C6-C7-C8-O9 88°; C6-C7-N10-O11 79°	3.4
4	C1-C2-C5-C6 1°; C5-C6-C7-C8 -14°; C6-C7-C8-O9 95°; C6-C7-N10-O11 -108°	6.1